Deprotonation enthalpies, computed (isolated molecules, 298.15 K, machine-learned potential, ±2 kJ/mol)

**CN(C)COC(=O)NC[N+](=O)[O-]**

ion formed: atom, deprotonation enthalpy (kJ/mol)
- CN(C)COC(=O)[N-]C[N+](=O)[O-]: N, 1440.2
- CN(C)COC(=O)N[CH-][N+](=O)[O-]: C, 1449.1

**CC(=O)NC1CCCCC1**

- CC(=O)[N-]C1CCCCC1: N, 1502.8
- [CH2-]C(=O)NC1CCCCC1: C, 1575.9

**OCC(O)COC(F)(F)F**

- [O-]C(CO)COC(F)(F)F: O, 1470.6
- [O-]CC(O)COC(F)(F)F: O, 1483.3

**NC(=O)c1c[nH]c(F)n1**

- NC(=O)c1c[n-]c(F)n1: N, 1375.2
- [NH-]C(=O)c1c[nH]c(F)n1: N, 1519.4

**CC(=O)Nc1ccc(OS(C)(=O)=O)cc1**

- CC(=O)[N-]c1ccc(OS(C)(=O)=O)cc1: N, 1421.2
- [CH2-]S(=O)(=O)Oc1ccc(NC(C)=O)cc1: C, 1486.2
- [CH2-]C(=O)Nc1ccc(OS(C)(=O)=O)cc1: C, 1505.0

**C#CN(O)c1cc(F)ccc1Cl**

- C#CN([O-])c1cc(F)ccc1Cl: O, 1444.0
- [C-]#CN(O)c1cc(F)ccc1Cl: C, 1529.3

**O=C(NCO)OCBr**

- O=C([N-]CO)OCBr: N, 1437.6
- O=C(NC[O-])OCBr: O, 1496.4